Distorted molecules, computed positions (Å) and forces (eV/Å, ±0.009). Atoms in the order of the SMILES, hydrogens last

CCC[C@H](O)C(=O)OC

Energy above the relaxed shape: 1.214 eV

21
positions, forces
C -0.850 0.322 -2.752 -1.759 -4.845 -0.056
C 0.051 0.135 -1.596 -1.690 1.421 2.884
C -0.371 1.190 -0.471 3.145 0.491 -1.255
C 0.628 1.131 0.729 -1.393 2.990 -0.117
O 1.959 1.527 0.369 -3.669 2.881 -1.094
C 0.692 -0.212 1.325 1.739 -1.404 2.403
O 1.796 -0.745 1.509 -2.123 0.110 -0.574
O -0.468 -0.688 1.836 0.659 1.221 -1.834
C -0.451 -1.994 2.329 -2.817 0.696 1.667
H -0.639 -0.477 -3.493 0.142 0.765 -0.069
H -1.927 0.061 -2.516 1.076 0.597 0.195
H -0.832 1.239 -3.170 0.271 2.948 -1.392
H 1.076 0.252 -1.779 1.369 0.396 -0.629
H -0.047 -0.836 -1.118 -0.232 -0.373 -0.221
H -1.348 1.004 -0.120 -1.160 -0.180 0.343
H -0.286 2.250 -0.883 -0.277 -1.381 0.443
H 0.170 1.915 1.502 1.125 -1.772 -1.135
H 2.449 0.825 0.642 2.672 -3.118 1.207
H -1.495 -2.206 2.636 0.426 0.016 -0.739
H -0.082 -2.726 1.711 0.898 -1.347 -1.751
H 0.028 -2.006 3.244 1.596 -0.113 1.723

[O-]/[O+]=C/B(O)O

Energy above the relaxed shape: 0.215 eV

9
positions, forces
O 2.288 1.316 1.543 1.146 0.949 1.904
O 1.591 0.812 0.609 -0.072 -0.704 -2.508
C 0.434 0.343 0.823 -1.391 0.256 2.073
B -0.396 -0.225 -0.357 -0.992 -0.561 0.635
O 0.128 -0.278 -1.581 1.362 0.672 0.184
O -1.643 -0.687 -0.008 1.648 1.128 1.731
H 0.088 0.480 1.897 0.336 -0.356 -1.388
H -0.388 -0.634 -2.272 -0.815 -0.530 -0.943
H -2.163 -1.040 -0.679 -1.223 -0.853 -1.689

C=C(/C=C\OC(F)(F)F)c1ccc(N)cc1

Energy above the relaxed shape: 0.289 eV

26
positions, forces
C 1.328 -2.407 -1.711 0.011 0.027 -0.011
C 0.480 -1.752 -0.899 0.026 0.032 -0.022
C -0.539 -2.527 -0.180 0.021 0.008 -0.016
C -1.141 -2.244 0.973 -0.113 -0.099 0.006
O -0.802 -1.126 1.719 -0.037 0.594 0.497
C -1.764 -0.653 2.530 0.757 1.704 1.038
F -1.238 0.500 3.230 -1.388 -3.056 -1.853
F -2.157 -1.556 3.434 0.267 0.610 -0.075
F -2.857 -0.285 1.857 0.476 0.213 0.404
C 0.539 -0.279 -0.766 -0.026 0.004 0.016
C -0.626 0.491 -0.781 0.022 0.022 -0.003
C -0.574 1.873 -0.701 0.003 -0.004 0.000
C 0.653 2.532 -0.590 -0.038 0.012 0.001
N 0.709 3.927 -0.555 -0.025 -0.004 0.009
C 1.820 1.770 -0.571 0.025 -0.027 -0.002
C 1.760 0.386 -0.657 -0.014 0.015 -0.009
H 1.288 -3.482 -1.809 -0.002 -0.034 0.000
H 2.070 -1.875 -2.290 -0.015 -0.004 0.014
H -0.819 -3.479 -0.613 -0.003 0.000 0.013
H -1.874 -2.894 1.428 0.012 0.009 -0.005
H -1.588 0.003 -0.859 -0.011 -0.007 -0.003
H -1.490 2.450 -0.725 0.008 -0.005 0.001
H 1.534 4.294 -0.111 0.013 0.003 0.001
H -0.122 4.362 -0.189 0.014 -0.008 -0.011
H 2.779 2.263 -0.479 0.004 0.002 0.004
H 2.675 -0.189 -0.617 0.013 -0.005 0.003

CC#C/C(C)=C\Cc1ccccc1

Energy above the relaxed shape: 0.273 eV

27
positions, forces
C -1.598 -1.906 3.483 0.021 0.005 0.004
C -1.135 -0.720 2.770 -0.001 -0.011 0.007
C -0.756 0.257 2.166 0.023 0.174 -0.362
C -0.271 1.429 1.499 0.208 0.937 -1.723
C 0.423 2.446 2.362 0.007 -0.031 0.169
C -0.381 1.666 0.138 -2.260 -5.222 3.350
C -1.063 0.613 -0.754 0.523 0.945 -0.073
C -0.051 -0.057 -1.654 -0.069 -0.020 -0.011
C 0.941 -0.870 -1.100 -0.019 0.010 -0.009
C 1.878 -1.494 -1.913 0.020 -0.004 -0.043
C 1.843 -1.309 -3.293 -0.014 0.008 0.021
C 0.862 -0.499 -3.852 0.032 -0.011 0.006
C -0.078 0.121 -3.034 0.008 0.004 -0.018
H -2.641 -2.112 3.251 -0.010 0.002 -0.005
H -1.509 -1.767 4.559 0.000 -0.006 0.005
H -1.009 -2.778 3.202 -0.005 0.008 0.004
H -0.243 2.800 3.150 0.019 0.011 0.011
H 1.294 2.005 2.847 0.011 0.015 0.027
H 0.747 3.296 1.766 0.001 0.001 0.013
H 0.001 2.489 -0.274 1.436 3.086 -1.512
H -1.802 1.126 -1.372 -0.051 -0.084 -0.064
H -1.588 -0.142 -0.167 0.120 0.201 0.184
H 0.972 -1.008 -0.027 0.000 -0.002 0.015
H 2.638 -2.124 -1.472 0.003 -0.003 0.006
H 2.574 -1.793 -3.925 0.002 -0.004 -0.003
H 0.828 -0.348 -4.922 -0.002 -0.002 -0.004
H -0.843 0.749 -3.474 -0.001 -0.006 0.007